Bonds broken and formed (computed, gas phase, 298.15 K, bond dissociation enthalpies in kJ/mol, machine-learned potential, ±1.9 kJ/mol)

CCCC(=N)OC + [H][H] → CCC(=N)OC + C: ΔH -51.3 kJ/mol
  broken: C-C in CCCC(=N)OC 374.5, H-H in [H][H] 435.4
  formed: C-H in CCC(=N)OC 423.2, C-H in C 438.0

CN(C)CC(=N)[SiH3] + N → N=C([SiH3])CN + CNC: ΔH 33.4 kJ/mol
  broken: C-N in CN(C)CC(=N)[SiH3] 299.0, N-H in N 448.6
  formed: C-N in N=C([SiH3])CN 321.6, N-H in CNC 392.6